Calculated acidities of CC(=O)Oc1ccc(F)o1 (isolated molecules, 298.15 K, from a machine-learned potential, ±0.5 kcal/mol)

ion formed: atom; deprotonation enthalpy (kcal/mol)
- [CH2-]C(=O)Oc1ccc(F)o1: C; 357.0